Vibrations, computed (isolated molecules, harmonic)

**OC/C=N\CCO, C4H9NO2**

Harmonic vibrations (cm^-1): 91, 133, 149, 219, 311, 340, 363, 453, 582, 619, 674, 845, 892, 915, 954, 1046, 1069, 1089, 1096, 1121, 1226, 1248, 1269, 1364, 1376, 1399, 1402, 1416, 1466, 1502, 1508, 1535, 1701, 3023, 3036, 3059, 3092, 3103, 3120, 3125, 3691, 3828
Zero-point energy: 86.4 kcal/mol
Entropy at 298.15 K (vibrations below 60 cm^-1 counted as 60): 357.6 J/(mol K)
Rotational constants (GHz): 3.732, 2.159, 1.604

**C[S@@](=O)[C@@H]1C=CCOO1, C5H8O3S**

Harmonic vibrations (cm^-1): 54, 97, 145, 202, 255, 276, 283, 356, 416, 450, 489, 597, 663, 704, 793, 816, 887, 931, 946, 954, 976, 984, 1036, 1071, 1096, 1102, 1182, 1208, 1268, 1322, 1332, 1379, 1417, 1457, 1471, 1474, 1699, 3032, 3043, 3056, 3097, 3151, 3162, 3191, 3220
Zero-point energy: 81.1 kcal/mol
Entropy at 298.15 K (vibrations below 60 cm^-1 counted as 60): 393.1 J/(mol K)
Rotational constants (GHz): 2.815, 1.069, 0.877

**NC(=O)[SiH2]CBr, C2H6BrNOSi**

Harmonic vibrations (cm^-1): 40, 52, 126, 184, 249, 314, 406, 448, 515, 603, 662, 674, 685, 738, 781, 871, 953, 1080, 1090, 1157, 1327, 1427, 1622, 1698, 2249, 2264, 3095, 3168, 3571, 3722
Zero-point energy: 51.1 kcal/mol
Entropy at 298.15 K (vibrations below 60 cm^-1 counted as 60): 387.4 J/(mol K)
Rotational constants (GHz): 3.033, 0.969, 0.876

**Cc1ncccc1NC[C@@H]1C[C@H]2CCCC[C@H]2C1, C16H24N2**

Harmonic vibrations (cm^-1): 21, 36, 42, 80, 125, 149, 168, 185, 197, 213, 228, 295, 307, 322, 346, 375, 416, 432, 450, 462, 472, 547, 550, 573, 580, 609, 615, 678, 742, 782, 793, 805, 822, 855, 864, 870, 889, 910, 916, 923, 932, 960, 977, 987, 989, 1018, 1055, 1056, 1063, 1076, 1080, 1093, 1108, 1116, 1127, 1137, 1164, 1169, 1185, 1212, 1215, 1245, 1258, 1266, 1271, 1291, 1299, 1304, 1312, 1316, 1343, 1345, 1351, 1352, 1372, 1375, 1377, 1389, 1398, 1403, 1406, 1408, 1459, 1483, 1487, 1489, 1493, 1495, 1495, 1501, 1503, 1510, 1522, 1538, 1628, 1639, 2951, 3011, 3014, 3017, 3018, 3022, 3024, 3025, 3034, 3041, 3043, 3052, 3063, 3069, 3076, 3077, 3078, 3083, 3088, 3155, 3180, 3197, 3212, 3598
Zero-point energy: 237.0 kcal/mol
Entropy at 298.15 K (vibrations below 60 cm^-1 counted as 60): 534.9 J/(mol K)
Rotational constants (GHz): 1.150, 0.162, 0.151

**Cc1ncccc1NC[C@H]1C[C@H]2CCCC[C@H]2C1, C16H24N2**

Harmonic vibrations (cm^-1): 11, 21, 34, 54, 113, 150, 178, 198, 211, 246, 266, 296, 303, 336, 358, 380, 406, 433, 448, 471, 484, 525, 556, 569, 583, 605, 613, 680, 739, 764, 778, 804, 804, 836, 861, 867, 874, 903, 916, 922, 937, 957, 976, 986, 1011, 1022, 1040, 1055, 1055, 1067, 1089, 1094, 1101, 1103, 1116, 1139, 1152, 1169, 1190, 1202, 1216, 1254, 1259, 1260, 1268, 1287, 1300, 1306, 1313, 1314, 1331, 1341, 1346, 1358, 1374, 1379, 1386, 1390, 1397, 1400, 1404, 1407, 1454, 1483, 1485, 1488, 1494, 1497, 1499, 1500, 1505, 1508, 1512, 1550, 1627, 1639, 3000, 3007, 3009, 3015, 3016, 3020, 3025, 3030, 3038, 3043, 3048, 3064, 3064, 3072, 3074, 3079, 3089, 3094, 3099, 3154, 3180, 3196, 3210, 3609
Zero-point energy: 237.1 kcal/mol
Entropy at 298.15 K (vibrations below 60 cm^-1 counted as 60): 532.9 J/(mol K)
Rotational constants (GHz): 0.728, 0.242, 0.214

**C=C/C=C(\C=O)CN, C6H9NO**

Harmonic vibrations (cm^-1): 76, 116, 156, 182, 185, 247, 292, 342, 398, 446, 526, 663, 695, 813, 884, 921, 936, 950, 985, 1007, 1018, 1107, 1160, 1180, 1263, 1327, 1370, 1374, 1400, 1436, 1465, 1487, 1632, 1664, 1684, 1723, 2980, 3055, 3105, 3130, 3150, 3194, 3248, 3502, 3590
Zero-point energy: 88.7 kcal/mol
Entropy at 298.15 K (vibrations below 60 cm^-1 counted as 60): 384.9 J/(mol K)
Rotational constants (GHz): 3.603, 1.162, 0.928